Reaction enthalpies from bond strengths, calculated (gas phase, 298.15 K, bond dissociation enthalpies in kJ/mol, from a machine-learned potential, ±2 kJ/mol)

CCc1nc2ccc(S)cc2[nH]1 + CCl (chloromethane) -> C (methane) + CCc1nc2ccc(S)c(Cl)c2[nH]1: ΔH -24.9 kJ/mol
  broken: H-C in CCc1nc2ccc(S)cc2[nH]1 475.0, C-Cl in CCl (chloromethane) 349.7
  formed: H-C in C (methane) 438.0, C-Cl in CCc1nc2ccc(S)c(Cl)c2[nH]1 411.6

CSc1csc(-c2ccccc2)n1 + ClCl (chlorine) -> Cl (hydrogen chloride) + CSc1nc(-c2ccccc2)sc1Cl: ΔH -104.1 kJ/mol
  broken: H-C in CSc1csc(-c2ccccc2)n1 498.7, Cl-Cl in ClCl (chlorine) 242.0
  formed: H-Cl in Cl (hydrogen chloride) 431.1, C-Cl in CSc1nc(-c2ccccc2)sc1Cl 413.7